Distorted molecules, computed forces (eV/Å, ±0.009) and positions (Å). Atoms in the order of the SMILES, hydrogens last

**C=C(C)CO/C=C/Br**

Energy above the relaxed shape: 0.629 eV

atom,Fx (eV/Å),Fy (eV/Å),Fz (eV/Å),x (Å),y (Å),z (Å)
C1,-1.146,4.317,0.812,-0.073,-2.200,-1.174
C2,2.308,-8.328,-1.446,-0.452,-0.806,-0.916
C3,-1.009,1.699,-0.706,-1.229,-0.110,-1.891
C4,-0.060,1.404,1.135,-0.026,-0.270,0.343
O5,0.196,0.328,0.300,0.731,0.898,0.032
C6,0.029,0.048,0.013,1.125,1.642,1.086
C7,0.023,0.014,-0.027,0.876,1.393,2.374
Br8,0.002,-0.003,-0.003,1.519,2.568,3.697
H9,-0.015,0.140,0.046,0.520,-2.762,-0.465
H10,-0.072,0.116,-0.012,-0.381,-2.705,-2.078
H11,-0.184,0.199,-0.190,-0.685,0.790,-2.176
H12,0.158,-0.146,0.204,-1.471,-0.674,-2.789
H13,-0.181,0.217,-0.184,-2.159,0.212,-1.420
H14,-0.082,-0.133,-0.242,0.572,-0.940,0.965
H15,0.042,0.133,0.285,-0.917,0.031,0.905
H16,0.006,0.009,0.008,1.692,2.507,0.775
H17,-0.016,-0.015,0.008,0.325,0.554,2.758

Bond to hydrogen, length, relaxed length, force on H away from its neighbour:
C1–H9 1.082 1.082 -0.051
C1–H10 1.080 1.080 -0.024
C3–H11 1.090 1.090 0.122
C3–H12 1.088 1.088 -0.128
C3–H13 1.091 1.091 0.139
C4–H14 1.092 1.092 -0.101
C4–H15 1.096 1.096 0.149
C6–H16 1.080 1.080 0.008
C7–H17 1.075 1.075 0.023

**C#C[C@@H]1C[C@@H]1/C=C\[C@@H]1CO1**

Energy above the relaxed shape: 2.236 eV

atom,Fx (eV/Å),Fy (eV/Å),Fz (eV/Å),x (Å),y (Å),z (Å)
C1,-0.468,0.075,-0.671,-2.074,1.572,-2.869
C2,-0.987,0.129,0.664,-0.926,1.368,-2.551
C3,1.951,2.167,-2.192,0.355,1.127,-1.969
C4,3.298,3.280,2.435,0.939,-0.258,-2.191
C5,2.594,-0.225,-0.272,0.597,0.328,-0.762
C6,-2.927,-1.711,4.667,-0.502,-0.236,-0.109
C7,5.271,1.806,-1.504,-0.720,-0.550,1.238
C8,-12.714,-4.547,3.128,0.552,-0.367,2.227
C9,2.679,-0.019,1.791,0.443,-1.239,3.411
O10,0.815,-1.495,-1.409,0.034,0.145,3.583
H11,0.627,-0.099,0.387,-3.045,1.739,-3.315
H12,-1.112,-2.029,0.376,1.049,2.055,-2.138
H13,-0.750,0.175,0.076,2.020,-0.336,-2.395
H14,-2.221,-2.281,-1.116,0.389,-1.015,-2.548
H15,-0.761,-0.211,-0.789,1.468,0.626,-0.134
H16,-1.053,-0.185,-1.144,-1.361,-0.406,-0.683
H17,-0.413,-0.124,-0.018,-1.603,-0.954,1.676
H18,8.000,3.750,-2.764,1.345,0.012,1.966
H19,-2.628,0.275,-1.100,1.504,-1.449,3.951
H20,0.801,1.269,-0.543,-0.313,-2.064,3.579

Bond to hydrogen, length, relaxed length, force on H away from its neighbour:
C1–H11 1.082 1.061 -0.738
C3–H12 1.171 1.080 -2.321
C4–H13 1.103 1.078 -0.762
C4–H14 1.001 1.079 3.342
C5–H15 1.114 1.079 -1.096
C6–H16 1.047 1.083 1.521
C7–H17 1.065 1.084 0.382
C8–H18 0.917 1.082 9.256
C9–H19 1.209 1.083 -2.846
C9–H20 1.132 1.083 -1.541

**C=C[C@@H](N=C=O)[Si](C)(C)C**

Energy above the relaxed shape: 1.735 eV

atom,Fx (eV/Å),Fy (eV/Å),Fz (eV/Å),x (Å),y (Å),z (Å)
C1,-0.369,-0.735,-0.514,-0.671,-1.555,-2.408
C2,-2.038,-0.067,-1.547,-0.074,-1.637,-1.220
C3,6.332,-3.791,4.230,0.593,-0.477,-0.727
N4,-0.290,0.794,-1.065,1.330,0.365,-1.551
C5,-0.408,1.633,-1.507,0.860,1.188,-2.288
O6,0.206,-0.346,0.310,0.534,2.026,-3.043
Si7,-0.749,0.614,0.325,0.065,0.250,0.882
C8,-0.262,0.322,0.507,-1.350,1.283,0.251
C9,0.081,-0.098,-0.128,1.374,1.314,1.671
C10,0.106,-0.120,-0.119,-0.538,-1.049,2.077
H11,-0.111,0.053,0.054,-0.493,-0.734,-3.089
H12,0.156,-0.108,-0.215,-1.349,-2.328,-2.735
H13,0.206,0.301,0.166,-0.280,-2.489,-0.582
H14,-2.722,1.414,-0.342,1.741,-1.164,-0.250
H15,0.018,0.012,0.001,-1.014,2.051,-0.447
H16,-0.144,0.112,-0.080,-1.844,1.789,1.082
H17,0.026,-0.028,0.009,-2.093,0.666,-0.256
H18,-0.044,-0.031,-0.034,0.966,1.858,2.524
H19,0.006,0.004,-0.011,2.211,0.712,2.029
H20,0.011,0.007,0.006,1.764,2.045,0.962
H21,0.015,0.049,-0.037,-0.924,-0.582,2.985
H22,-0.015,0.012,-0.013,0.265,-1.726,2.373
H23,-0.013,0.001,0.004,-1.342,-1.647,1.646

Bond to hydrogen, length, relaxed length, force on H away from its neighbour:
C1–H11 1.081 1.081 -0.012
C1–H12 1.079 1.079 0.045
C2–H13 1.084 1.084 -0.178
C3–H14 1.420 1.093 -2.999
C8–H15 1.091 1.091 0.013
C8–H16 1.091 1.091 0.056
C8–H17 1.091 1.091 -0.006
C9–H18 1.091 1.091 -0.026
C9–H19 1.091 1.091 -0.001
C9–H20 1.090 1.090 0.005
C10–H21 1.092 1.092 -0.015
C10–H22 1.091 1.091 -0.022
C10–H23 1.091 1.091 0.007

**C=C(C)/C=C\OCC#CC**

Energy above the relaxed shape: 0.150 eV

atom,Fx (eV/Å),Fy (eV/Å),Fz (eV/Å),x (Å),y (Å),z (Å)
C1,0.017,-0.015,0.000,3.068,-1.302,-1.868
C2,0.021,-0.002,-0.001,2.315,-0.648,-0.968
C3,0.012,-0.020,0.008,2.652,-0.689,0.494
C4,-0.018,0.010,0.000,1.155,0.107,-1.433
C5,-0.012,0.008,0.010,0.275,0.825,-0.723
O6,0.009,0.000,-0.017,0.338,1.002,0.625
C7,-0.004,-0.011,0.005,-0.784,1.686,1.169
C8,-0.028,-0.016,0.004,-2.019,0.908,1.076
C9,0.058,0.059,-0.056,-3.026,0.251,0.980
C10,0.773,1.513,-3.106,-4.240,-0.550,0.865
H11,0.002,0.001,0.003,2.830,-1.277,-2.922
H12,-0.017,0.011,-0.006,3.934,-1.873,-1.562
H13,-0.014,0.007,-0.005,3.538,-1.300,0.659
H14,0.002,0.013,0.002,2.835,0.311,0.881
H15,-0.004,-0.003,0.004,1.826,-1.101,1.072
H16,-0.002,-0.001,-0.001,0.970,0.091,-2.499
H17,0.009,-0.007,0.002,-0.553,1.322,-1.217
H18,0.003,0.005,-0.005,-0.909,2.649,0.667
H19,0.003,0.005,0.001,-0.531,1.874,2.209
H20,-0.829,-1.633,3.276,-4.461,-0.986,1.738
H21,0.009,0.044,-0.051,-4.107,-1.331,0.117
H22,0.010,0.033,-0.067,-5.083,0.068,0.565

Bond to hydrogen, length, relaxed length, force on H away from its neighbour:
C1–H11 1.081 1.081 -0.003
C1–H12 1.081 1.081 -0.021
C3–H13 1.089 1.089 -0.016
C3–H14 1.088 1.088 0.013
C3–H15 1.089 1.089 0.006
C4–H16 1.082 1.082 0.001
C5–H17 1.085 1.085 -0.011
C7–H18 1.093 1.093 0.006
C7–H19 1.087 1.087 0.003
C10–H20 1.001 1.088 3.753
C10–H21 1.090 1.090 0.005
C10–H22 1.087 1.087 0.029

**CN(C)C/C=N\O**

Energy above the relaxed shape: 4.090 eV

atom,Fx (eV/Å),Fy (eV/Å),Fz (eV/Å),x (Å),y (Å),z (Å)
C1,-11.850,-3.469,12.679,-0.676,-1.139,1.463
N2,4.411,-2.305,-12.944,-0.001,-0.834,0.514
C3,2.016,2.584,-2.300,-0.768,-1.438,-0.756
C4,-1.966,4.330,-2.807,0.268,0.462,0.302
C5,1.107,1.778,-2.044,1.346,0.796,-0.601
N6,-1.038,-3.310,0.554,1.741,1.950,-1.075
O7,-3.400,-4.392,3.219,0.782,2.869,-0.757
H8,2.233,-0.140,-0.366,-1.908,-0.676,1.500
H9,0.519,-0.095,-0.093,-0.380,-0.803,2.460
H10,1.478,0.747,-0.269,-1.094,-2.190,1.572
H11,0.067,-1.408,1.172,-0.923,-2.478,-0.784
H12,2.091,-0.048,1.161,-1.816,-0.992,-1.054
H13,-1.555,0.287,1.503,-0.023,-1.322,-1.657
H14,0.687,1.130,3.763,0.601,0.986,1.097
H15,0.443,-0.686,0.104,-0.646,1.085,0.027
H16,1.843,-1.963,-0.578,1.861,0.014,-1.008
H17,2.912,6.959,-2.753,1.183,3.549,-1.085

Bond to hydrogen, length, relaxed length, force on H away from its neighbour:
C1–H8 1.317 1.102 -2.149
C1–H9 1.093 1.088 0.027
C1–H10 1.136 1.088 -1.260
C3–H11 1.052 1.089 1.351
C3–H12 1.177 1.102 -2.173
C3–H13 1.175 1.088 -2.110
C4–H14 1.009 1.091 3.780
C4–H15 1.140 1.100 -0.755
C5–H16 1.021 1.082 2.664
O7–H17 0.855 0.958 7.958

**C/C(=C/CCl)c1ccco1**

Energy above the relaxed shape: 11.375 eV

atom,Fx (eV/Å),Fy (eV/Å),Fz (eV/Å),x (Å),y (Å),z (Å)
C1,-6.402,0.400,12.222,2.116,-0.712,0.851
C2,9.089,-16.949,-13.254,0.667,0.179,0.715
C3,-4.076,17.833,14.858,0.400,1.035,1.414
C4,-3.743,-23.938,-12.847,-0.696,2.202,1.311
Cl5,2.129,1.282,-0.847,-2.450,1.333,2.189
C6,-5.597,4.284,6.016,0.165,-0.412,-0.567
C7,-1.102,-0.627,-3.121,-1.197,-0.389,-0.748
C8,12.349,2.728,8.305,-1.412,-0.852,-2.102
C9,2.094,2.013,-4.146,-0.161,-1.390,-2.419
O10,2.909,-2.908,-3.231,0.784,-0.848,-1.551
H11,0.998,1.034,-1.285,1.780,-1.741,1.187
H12,-1.644,-1.376,-3.046,2.699,-0.231,1.919
H13,5.138,1.280,-7.156,2.657,-0.465,0.145
H14,-1.606,-1.005,-2.257,1.105,1.307,2.374
H15,1.885,17.494,8.695,-0.616,2.932,1.692
H16,0.691,2.411,3.848,-1.049,1.854,0.028
H17,-0.290,0.777,1.736,-2.086,-0.245,-0.217
H18,-10.963,-5.252,-8.071,-1.965,-1.248,-2.643
H19,-1.859,0.520,3.581,0.377,-1.652,-3.538

Bond to hydrogen, length, relaxed length, force on H away from its neighbour:
C1–H11 1.133 1.090 -1.616
C1–H12 1.308 1.088 -3.725
C1–H13 0.923 1.090 8.827
C3–H14 1.222 1.082 -2.924
C4–H15 0.827 1.086 19.623
C4–H16 1.375 1.085 -4.377
C7–H17 1.045 1.075 1.235
C8–H18 0.869 1.074 14.393
C9–H19 1.269 1.074 -4.053